**Interaction energies, computed (isolated molecules, molecules kept rigid in the shapes that they have in contact, zero with the same shapes far apart, ±0.1 kcal/mol)**

OCC[SiH2]C[SiH3] and OC=O, O···H

distance (Å),interaction energy (kcal/mol)
1.33,-2.7
1.53,-9.6
1.73,-11.0
1.93,-10.2
2.13,-8.8
2.43,-6.6
2.73,-4.8
3.23,-2.8
3.73,-1.7
4.73,-0.8
5.73,-0.4
7.73,-0.1

CC1=NCCO1 and CC(=O)O (acetic acid), N···H

distance (Å),interaction energy (kcal/mol)
1.36,-3.8
1.56,-11.7
1.76,-13.4
1.96,-12.5
2.16,-10.8
2.46,-8.0
2.76,-5.8
3.26,-3.3
3.76,-2.0
4.76,-0.8
5.76,-0.4
7.76,-0.1